Calculated reaction enthalpies from bond strengths (gas phase, 298.15 K, bond dissociation enthalpies in kcal/mol, from a machine-learned potential, ±0.5 kcal/mol)

COC(=N)C[SiH3] + hydrogen ([H][H]) -> C[SiH3] + COC=N
Broken: C-C in COC(=N)C[SiH3] 92.8, H-H in hydrogen ([H][H]) 104.1
Formed: C-H in C[SiH3] 101.5, C-H in COC=N 101.5
ΔH = 196.9 - 203.0 = -6.1 kcal/mol

COC(=N)Cc1ccc(C)cc1 + water (O) -> COC(=N)CO + toluene (Cc1ccccc1)
Broken: C-C in COC(=N)Cc1ccc(C)cc1 97.9, O-H in water (O) 118.6
Formed: C-O in COC(=N)CO 88.0, C-H in toluene (Cc1ccccc1) 112.9
ΔH = 216.5 - 200.9 = 15.6 kcal/mol